Calculated conformers (gas phase, atoms numbered as in the SMILES, hydrogens last, machine-learned potential, ±0.4 kJ/mol)

C=CCC(=O)/C=C/CC(N)=O:

conformer: shape, energy above the lowest (kJ/mol)
- 1: C1-C2-C3-C4 -123°; C2-C3-C4-O5 -95°; C3-C4-C6-C7 -2°; C6-C7-C8-C9 -132°; C7-C8-C9-N10 140°, 0.0
- 2: C1-C2-C3-C4 118°; C2-C3-C4-O5 92°; C3-C4-C6-C7 -3°; C6-C7-C8-C9 -133°; C7-C8-C9-N10 138°, 0.2
- 3: C1-C2-C3-C4 -130°; C2-C3-C4-O5 -7°; C3-C4-C6-C7 1°; C6-C7-C8-C9 133°; C7-C8-C9-N10 -143°, 0.2
- 4: C1-C2-C3-C4 -129°; C2-C3-C4-O5 -3°; C3-C4-C6-C7 0°; C6-C7-C8-C9 -130°; C7-C8-C9-N10 137°, 0.5

C=CCC(=O)/C=C\CC1CC1:

- 1: C1-C2-C3-C4 -118°; C2-C3-C4-O5 -103°; C3-C4-C6-C7 164°; C6-C7-C8-C9 108°; C7-C8-C9-C10 -152°, 0.0
- 2: C1-C2-C3-C4 -118°; C2-C3-C4-O5 -113°; C3-C4-C6-C7 -169°; C6-C7-C8-C9 -107°; C7-C8-C9-C10 83°, 0.7
- 3: C1-C2-C3-C4 -115°; C2-C3-C4-O5 -100°; C3-C4-C6-C7 165°; C6-C7-C8-C9 95°; C7-C8-C9-C10 81°, 1.3
- 4: C1-C2-C3-C4 -130°; C2-C3-C4-O5 -8°; C3-C4-C6-C7 -164°; C6-C7-C8-C9 -95°; C7-C8-C9-C10 -81°, 1.3
- 5: C1-C2-C3-C4 -118°; C2-C3-C4-O5 -111°; C3-C4-C6-C7 -163°; C6-C7-C8-C9 -94°; C7-C8-C9-C10 -151°, 1.9

C=CCC(=O)/C=C/CC=O:

- 1: C1-C2-C3-C4 129°; C2-C3-C4-O5 7°; C3-C4-C6-C7 -2°; C6-C7-C8-C9 -131°; C7-C8-C9-O10 -4°, 0.0
- 2: C1-C2-C3-C4 -129°; C2-C3-C4-O5 -3°; C3-C4-C6-C7 0°; C6-C7-C8-C9 -129°; C7-C8-C9-O10 -4°, 0.1
- 3: C1-C2-C3-C4 -117°; C2-C3-C4-O5 -91°; C3-C4-C6-C7 3°; C6-C7-C8-C9 134°; C7-C8-C9-O10 5°, 0.8
- 4: C1-C2-C3-C4 -130°; C2-C3-C4-O5 -5°; C3-C4-C6-C7 0°; C6-C7-C8-C9 -109°; C7-C8-C9-O10 -111°, 3.1